# Computed bond lengths and angles (isolated molecules, atoms numbered as in the SMILES, hydrogens last)

## C=C[C@@H](Br)C[C@@H](C=C)C(C)=O

bond     length (Å)
C1=C2    1.332
C2-C3    1.487
C3-Br4   1.978
C3-C5    1.519
C5-C6    1.526
C6-C7    1.509
C7=C8    1.332
C6-C9    1.520
C9-C10   1.504
C9=O11   1.213
C1-H12   1.082
C1-H13   1.080
C2-H14   1.084
C3-H15   1.086
C5-H16   1.092
C5-H17   1.092
C6-H18   1.093
C7-H19   1.084
C8-H20   1.082
C8-H21   1.080
C10-H22  1.086
C10-H23  1.092
C10-H24  1.089

angle       value (degrees)
C1-C2-C3    123.0
C2-C3-Br4   107.8
C2-C3-C5    112.5
Br4-C3-C5   109.8
C3-C5-C6    115.2
C5-C6-C7    109.9
C5-C6-C9    112.2
C7-C6-C9    110.3
C6-C7-C8    125.4
C6-C9-C10   116.2
C6-C9-O11   121.6
C10-C9-O11  122.1

## C=C[C@@H](Br)C[C@@H](C=C)C1CC1

bond     length (Å)
C1=C2    1.333
C2-C3    1.492
C3-Br4   1.980
C3-C5    1.514
C5-C6    1.532
C6-C7    1.500
C7=C8    1.332
C6-C9    1.513
C9-C10   1.505
C10-C11  1.504
C11-C9   1.499
C1-H12   1.080
C1-H13   1.080
C2-H14   1.083
C3-H15   1.087
C5-H16   1.091
C5-H17   1.096
C6-H18   1.094
C7-H19   1.087
C8-H20   1.082
C8-H21   1.081
C9-H22   1.084
C10-H23  1.080
C10-H24  1.080
C11-H25  1.079
C11-H26  1.080

angle       value (degrees)
C1-C2-C3    125.2
C2-C3-Br4   106.6
C2-C3-C5    115.9
Br4-C3-C5   109.8
C3-C5-C6    115.2
C5-C6-C7    109.4
C5-C6-C9    111.8
C7-C6-C9    110.1
C6-C7-C8    124.5
C6-C9-C10   120.3
C6-C9-C11   118.8
C10-C9-C11  60.1
C9-C10-C11  59.8
C10-C11-C9  60.2

## C=C[C@@H](Br)C[C@H](C=C)C1CC1

bond     length (Å)
C1=C2    1.332
C2-C3    1.487
C3-Br4   1.975
C3-C5    1.518
C5-C6    1.530
C6-C7    1.500
C7=C8    1.332
C6-C9    1.511
C9-C10   1.498
C10-C11  1.507
C11-C9   1.501
C1-H12   1.080
C1-H13   1.082
C2-H14   1.084
C3-H15   1.087
C5-H16   1.096
C5-H17   1.092
C6-H18   1.094
C7-H19   1.087
C8-H20   1.083
C8-H21   1.081
C9-H22   1.084
C10-H23  1.079
C10-H24  1.080
C11-H25  1.081
C11-H26  1.079

angle       value (degrees)
C1-C2-C3    123.0
C2-C3-Br4   107.9
C2-C3-C5    113.0
Br4-C3-C5   109.3
C3-C5-C6    114.8
C5-C6-C7    111.2
C5-C6-C9    109.8
C7-C6-C9    110.8
C6-C7-C8    124.6
C6-C9-C10   119.2
C6-C9-C11   118.9
C10-C9-C11  60.3
C9-C10-C11  60.0
C10-C11-C9  59.7